## Enthalpies of isomers (calculated, isolated molecules, 298.15 K)

### C13H23BrN4O (±3 kJ/mol)

isomer	ΔH relative to the lowest isomer listed (kJ/mol)
CC(C)[C@H]1CC[C@@H](CCc2nnno2)CCN[C@@H]1Br	218.4
C[C@H](CBr)c1cc(N)c(CN)c([C@@H](CCO)NN)c1	112.7
CO[C@]1(CNc2nc(Br)n[nH]2)CCC[C@@H](C(C)C)C1	71.2
CC(C)(C)c1c[nH]c(O[C@H]2CC[C@H](Br)CN2CN)n1	0.0

### C12H17N3O2 (±1.1 kJ/mol)

isomer	ΔH relative to the lowest isomer listed (kJ/mol)
Cc1ncnnc1O[C@]12CCC[C@H]1COCC2	6.3
Cc1ncnnc1O[C@]12CCC[C@@H]1COCC2	0.0

### C14H11N3O (±3 kJ/mol)

isomer	ΔH relative to the lowest isomer listed (kJ/mol)
CC(=O)N(C#Cc1ccccn1)c1ccccn1	16.6
c1ccc(OCc2cncc3nnccc23)cc1	0.0

### C11H12F2N2O (±3 kJ/mol)

isomer	ΔH relative to the lowest isomer listed (kJ/mol)
COc1ccc(C[C@](N)(C#N)C(F)F)cc1	17.1
O=C(c1ccccc1)[C@H]1CNCN1C(F)F	0.0

### C13H17NO (±1 kJ/mol)

isomer	ΔH relative to the lowest isomer listed (kJ/mol)
CC(C)CC(=O)/N=C\Cc1ccccc1	1.3
CC(C)CC(=O)/N=C/Cc1ccccc1	0.0

### C4H7NO4 (±0.8 kJ/mol)

isomer	ΔH relative to the lowest isomer listed (kJ/mol)
COCC(=O)O/N=C/O	14.0
COCC(=O)O/N=C\O	0.0

### C9H9NO2 (±0.9 kJ/mol)

isomer	ΔH relative to the lowest isomer listed (kJ/mol)
O=NO/C=C/Cc1ccccc1	0.6
O=NO/C=C\Cc1ccccc1	0.0

### C7H10ClF2NS (±0.9 kJ/mol)

isomer	ΔH relative to the lowest isomer listed (kJ/mol)
FC(F)[C@H]1CCS[C@@H]2CN[C@]21Cl	37.5
FC(F)[C@H]1CCS[C@H]2CN[C@@]21Cl	29.0
FC(F)[C@H]1CCS[C@@H]2CN[C@@]21Cl	4.4
FC(F)[C@H]1CCS[C@H]2CN[C@]21Cl	0.0